# Computed heats of reaction (isolated molecules, 298.15 K, ±0.03 eV)

reaction: heat of reaction (eV), Gibbs energy of reaction (eV)
- COCC=NCCc1ccccc1 + O[N+](=O)[O-] ⇌ COCC=NCCc1ccccc1[N+](=O)[O-] + O: -1.198, -1.134
- COCC=NCCc1ccccc1 + ClCl ⇌ COCC=NCC(Cl)c1ccccc1 + Cl: -1.226, -1.227
- COCC=NCCc1ccccc1 + C ⇌ CCc1ccccc1 + CN=CCOC: 0.278, 0.123
- COCC=NCCc1ccccc1 + ClCl ⇌ COCC=NCCc1ccccc1Cl + Cl: -1.307, -1.270
- CN(C)c1ccc(S)[nH]1 + ClCl ⇌ CN(CCl)c1ccc(S)[nH]1 + Cl: -1.457, -1.432
- CN(C)c1ccc(S)[nH]1 + ClCl ⇌ CN(C)c1[nH]c(S)cc1Cl + Cl: -1.162, -1.146
- CN(C)c1ccc(S)[nH]1 + O[N+](=O)[O-] ⇌ CN(C)c1[nH]c(S)cc1[N+](=O)[O-] + O: -1.290, -1.220
- CN(C)c1ccc(S)[nH]1 + ClCl ⇌ CN(C)c1cc(Cl)c(S)[nH]1 + Cl: -1.191, -1.176
- O=C(CCc1ccccc1)OC[N+](=O)[O-] + 3 [H][H] ⇌ NCOC(=O)CCc1ccccc1 + 2 O: -4.857, -4.714
- O=C(CCc1ccccc1)OC[N+](=O)[O-] + ClCl ⇌ O=C(CCc1ccccc1)OC(Cl)[N+](=O)[O-] + Cl: -0.989, -0.953
- O=C(CCc1ccccc1)OC[N+](=O)[O-] + O[N+](=O)[O-] ⇌ O=C(CCc1cccc([N+](=O)[O-])c1)OC[N+](=O)[O-] + O: -1.331, -1.254
- O=C(CCc1ccccc1)OC[N+](=O)[O-] + O ⇌ O=C(O)CCc1ccccc1 + O=[N+]([O-])CO: 0.025, -0.072
- CC(Br)=CCC(=O)O + Cl ⇌ CC(Cl)=CCC(=O)O + Br: 0.045, 0.042
- CC(Br)=CCC(=O)O + Cl ⇌ CC(Br)C(Cl)CC(=O)O: -0.612, -0.119
- CC(Br)=CCC(=O)O + C ⇌ CC + O=C(O)CC=CBr: 0.317, 0.275
- CC(Br)=CCC(=O)O + BrBr ⇌ CC(Br)(Br)C(Br)CC(=O)O: -0.956, -0.414
- NC=CC=Nc1ccc(Cl)cc1 + Br ⇌ NCC(Br)C=Nc1ccc(Cl)cc1: -0.086, 0.383
- NC=CC=Nc1ccc(Cl)cc1 + O[N+](=O)[O-] ⇌ NC=CC=Nc1ccc(Cl)cc1[N+](=O)[O-] + O: -1.152, -1.074
- NC=CC=Nc1ccc(Cl)cc1 + C ⇌ C=CN + CC=Nc1ccc(Cl)cc1: 0.627, 0.512
- CN(C)c1nccnn1 + ClCl ⇌ CN(C)c1nncc(Cl)n1 + Cl: -1.354, -1.339
- CN(C)c1nccnn1 + O[N+](=O)[O-] ⇌ CN(C)c1nncc([N+](=O)[O-])n1 + O: -1.146, -1.101
- CN(C)c1nccnn1 + O[N+](=O)[O-] ⇌ CN(C)c1ncc([N+](=O)[O-])nn1 + O: -1.144, -1.104
- CN(C)c1nccnn1 + ClCl ⇌ CN(C)c1ncc(Cl)nn1 + Cl: -1.221, -1.204
- CCCC(=O)OO + CSC ⇌ CCCC(=O)O + CS(C)=O: -2.057, -2.056
- CCCC(=O)OO + ClCl ⇌ O=C(CCCCl)OO + Cl: -1.237, -1.208
- CCCC(=O)OO + C ⇌ CC + CCC(=O)OO: 0.129, 0.084
- CCCC(=O)OO + ClCl ⇌ CCC(Cl)C(=O)OO + Cl: -1.096, -1.071
- c1cc2nsnc2cn1 + O[N+](=O)[O-] ⇌ O=[N+]([O-])c1nccc2nsnc12 + O: -0.991, -0.949
- c1cc2nsnc2cn1 + ClCl ⇌ Clc1cc2nsnc2cn1 + Cl: -1.262, -1.241
- c1cc2nsnc2cn1 + ClCl ⇌ Clc1cncc2nsnc12 + Cl: -1.159, -1.140
- c1cc2nsnc2cn1 + O[N+](=O)[O-] ⇌ O=[N+]([O-])c1cncc2nsnc12 + O: -0.963, -0.910